**Bond strengths (computed, isolated molecules, 298.15 K, machine-learned potential, ±0.5 kcal/mol)**

CS(=O)(=O)CC(=O)NCC(=O)O

bond: radicals formed | bond dissociation enthalpy (kcal/mol)
- C-S: C[S](=O)=O + [CH2]C(=O)NCC(=O)O | 67.8
- C-S: [CH3] (methyl radical) + O=C(O)CNC(=O)C[S](=O)=O | 74.0
- C-C: [CH2]NC(=O)CS(C)(=O)=O + O=[C]O | 84.7
- C-H: CS(=O)(=O)CC(=O)N[CH]C(=O)O + [H] (hydrogen atom) | 85.3
- C-C: [CH2]S(C)(=O)=O + O=[C]NCC(=O)O | 91.0
- C-N: CS(=O)(=O)CC([NH])=O + [CH2]C(=O)O | 93.7
- C-H: CS(=O)(=O)[CH]C(=O)NCC(=O)O + [H] (hydrogen atom) | 100.3
- C-N: CS(=O)(=O)C[C]=O + [NH]CC(=O)O | 100.8
- C-H: [CH2]S(=O)(=O)CC(=O)NCC(=O)O + [H] (hydrogen atom) | 104.5
- C-O: CS(=O)(=O)CC(=O)NC[C]=O + [OH] (hydroxyl radical) | 107.9
- O-H: CS(=O)(=O)CC(=O)NCC([O])=O + [H] (hydrogen atom) | 109.2
- N-H: CS(=O)(=O)CC(=O)[N]CC(=O)O + [H] (hydrogen atom) | 111.4

CS(=O)(=O)CC(=O)NCC(F)(F)F

- C-S: C[S](=O)=O + [CH2]C(=O)NCC(F)(F)F | 69.4
- C-S: [CH3] (methyl radical) + O=C(C[S](=O)=O)NCC(F)(F)F | 75.3
- C-C: [CH2]NC(=O)CS(C)(=O)=O + F[C](F)F | 92.6
- C-C: [CH2]S(C)(=O)=O + O=[C]NCC(F)(F)F | 92.8
- C-H: CS(=O)(=O)CC(=O)N[CH]C(F)(F)F + [H] (hydrogen atom) | 96.0
- C-N: CS(=O)(=O)CC([NH])=O + [CH2]C(F)(F)F | 100.0
- C-H: CS(=O)(=O)[CH]C(=O)NCC(F)(F)F + [H] (hydrogen atom) | 100.4
- C-N: CS(=O)(=O)C[C]=O + [NH]CC(F)(F)F | 102.5
- C-H: [CH2]S(=O)(=O)CC(=O)NCC(F)(F)F + [H] (hydrogen atom) | 105.2
- N-H: CS(=O)(=O)CC(=O)[N]CC(F)(F)F + [H] (hydrogen atom) | 111.3
- C-F: CS(=O)(=O)CC(=O)NC[C](F)F + [F] (fluorine atom) | 127.7

CS(=O)(=O)CC(=O)NCC1CC1

- C-S: C[S](=O)=O + [CH2]C(=O)NCC1CC1 | 70.4
- C-S: [CH3] (methyl radical) + O=C(C[S](=O)=O)NCC1CC1 | 74.8
- C-C: [CH2]S(C)(=O)=O + O=[C]NCC1CC1 | 92.2
- C-H: CS(=O)(=O)CC(=O)N[CH]C1CC1 + [H] (hydrogen atom) | 92.2
- C-C: [CH2]NC(=O)CS(C)(=O)=O + [CH]1CC1 | 93.3
- C-N: CS(=O)(=O)CC([NH])=O + [CH2]C1CC1 | 97.4
- C-H: CS(=O)(=O)[CH]C(=O)NCC1CC1 + [H] (hydrogen atom) | 100.7
- C-N: CS(=O)(=O)C[C]=O + [NH]CC1CC1 | 102.8
- C-H: [CH2]S(=O)(=O)CC(=O)NCC1CC1 + [H] (hydrogen atom) | 105.1
- C-H: CS(=O)(=O)CC(=O)NC[C]1CC1 + [H] (hydrogen atom) | 107.0
- C-H: CS(=O)(=O)CC(=O)NCC1[CH]C1 + [H] (hydrogen atom) | 109.1
- N-H: CS(=O)(=O)CC(=O)[N]CC1CC1 + [H] (hydrogen atom) | 110.7

CS(=O)(=O)CC(=O)NCC=O

- C-S: C[S](=O)=O + [CH2]C(=O)NCC=O | 69.6
- C-S: [CH3] (methyl radical) + O=CCNC(=O)C[S](=O)=O | 75.9
- C-C: [CH2]NC(=O)CS(C)(=O)=O + [CH]=O (formyl radical) | 78.1
- C-H: CS(=O)(=O)CC(=O)N[CH]C=O + [H] (hydrogen atom) | 83.6
- C-H: CS(=O)(=O)CC(=O)NC[C]=O + [H] (hydrogen atom) | 90.5
- C-C: [CH2]S(C)(=O)=O + O=[C]NCC=O | 92.9
- C-N: CS(=O)(=O)CC([NH])=O + [CH2]C=O | 93.2
- C-H: CS(=O)(=O)[CH]C(=O)NCC=O + [H] (hydrogen atom) | 100.6
- C-N: CS(=O)(=O)C[C]=O + [NH]CC=O | 103.3
- C-H: [CH2]S(=O)(=O)CC(=O)NCC=O + [H] (hydrogen atom) | 104.9
- N-H: CS(=O)(=O)CC(=O)[N]CC=O + [H] (hydrogen atom) | 113.5

CS(=O)(=O)CC(=O)NCO

- C-S: C[S](=O)=O + [CH2]C(=O)NCO | 68.9
- C-S: [CH3] (methyl radical) + O=C(C[S](=O)=O)NCO | 75.0
- C-O: [CH2]NC(=O)CS(C)(=O)=O + [OH] (hydroxyl radical) | 92.6
- C-C: [CH2]S(C)(=O)=O + O=[C]NCO | 92.7
- C-H: CS(=O)(=O)CC(=O)N[CH]O + [H] (hydrogen atom) | 94.9
- C-H: CS(=O)(=O)[CH]C(=O)NCO + [H] (hydrogen atom) | 100.6
- C-N: CS(=O)(=O)CC([NH])=O + [CH2]O | 100.9
- C-N: CS(=O)(=O)C[C]=O + [NH]CO | 102.7
- C-H: [CH2]S(=O)(=O)CC(=O)NCO + [H] (hydrogen atom) | 105.2
- O-H: CS(=O)(=O)CC(=O)NC[O] + [H] (hydrogen atom) | 107.7
- N-H: CS(=O)(=O)CC(=O)[N]CO + [H] (hydrogen atom) | 111.6

CS(=O)(=O)CC(=O)NCc1ccccc1

- C-S: C[S](=O)=O + [CH2]C(=O)NCc1ccccc1 | 70.8
- C-S: [CH3] (methyl radical) + O=C(C[S](=O)=O)NCc1ccccc1 | 75.7
- C-H: CS(=O)(=O)CC(=O)N[CH]c1ccccc1 + [H] (hydrogen atom) | 83.5
- C-N: CS(=O)(=O)CC([NH])=O + [CH2]c1ccccc1 (benzyl radical) | 88.2
- C-C: [CH2]S(C)(=O)=O + O=[C]NCc1ccccc1 | 93.2
- C-C: [CH2]NC(=O)CS(C)(=O)=O + [c]1ccccc1 (phenyl radical) | 97.5
- C-H: CS(=O)(=O)[CH]C(=O)NCc1ccccc1 + [H] (hydrogen atom) | 100.9
- C-N: CS(=O)(=O)C[C]=O + [NH]Cc1ccccc1 | 103.8
- C-H: [CH2]S(=O)(=O)CC(=O)NCc1ccccc1 + [H] (hydrogen atom) | 105.2
- N-H: CS(=O)(=O)CC(=O)[N]Cc1ccccc1 + [H] (hydrogen atom) | 110.9
- C-H: CS(=O)(=O)CC(=O)NCc1[c]cccc1 + [H] (hydrogen atom) | 112.8
- C-H: CS(=O)(=O)CC(=O)NCc1c[c]ccc1 + [H] (hydrogen atom) | 112.8
- C-H: CS(=O)(=O)CC(=O)NCc1cc[c]cc1 + [H] (hydrogen atom) | 112.9